Conformers, calculated (isolated molecules, atoms numbered as in the SMILES, hydrogens last, ±0.4 kJ/mol):

CC(C)(C)/C=C/C=C/C=C/CC(=O)O

| conformer | shape | relative energy (kJ/mol) |
| --- | --- | --- |
| 1 | C1-C2-C5-C6 0°; C5-C6-C7-C8 -179°; C7-C8-C9-C10 -179°; C9-C10-C11-C12 -128°; C10-C11-C12-O13 -13° | 0.0 |
| 2 | C1-C2-C5-C6 -122°; C5-C6-C7-C8 -180°; C7-C8-C9-C10 -180°; C9-C10-C11-C12 -115°; C10-C11-C12-O13 121° | 1.0 |
| 3 | C1-C2-C5-C6 -122°; C5-C6-C7-C8 179°; C7-C8-C9-C10 179°; C9-C10-C11-C12 -12°; C10-C11-C12-O13 86° | 5.7 |

CC(C)(C)/C=C/C=C/C=C\CC(=O)O

| conformer | shape | relative energy (kJ/mol) |
| --- | --- | --- |
| 1 | C1-C2-C5-C6 -2°; C5-C6-C7-C8 179°; C7-C8-C9-C10 179°; C9-C10-C11-C12 153°; C10-C11-C12-O13 12° | 0.0 |
| 2 | C1-C2-C5-C6 -122°; C5-C6-C7-C8 179°; C7-C8-C9-C10 178°; C9-C10-C11-C12 102°; C10-C11-C12-O13 -109° | 1.0 |
| 3 | C1-C2-C5-C6 -1°; C5-C6-C7-C8 180°; C7-C8-C9-C10 179°; C9-C10-C11-C12 -125°; C10-C11-C12-O13 -171° | 5.5 |
| 4 | C1-C2-C5-C6 120°; C5-C6-C7-C8 179°; C7-C8-C9-C10 -37°; C9-C10-C11-C12 -148°; C10-C11-C12-O13 -8° | 10.7 |
| 5 | C1-C2-C5-C6 -1°; C5-C6-C7-C8 -29°; C7-C8-C9-C10 179°; C9-C10-C11-C12 83°; C10-C11-C12-O13 -102° | 12.4 |

COCNN(CCc1ccnnc1)COC(=O)c1nnc(NO)s1

| conformer | shape | relative energy (kJ/mol) |
| --- | --- | --- |
| 1 | C1-O2-C3-N4 -179°; O2-C3-N4-N5 67°; C3-N4-N5-C6 143°; N4-N5-C6-C7 -69°; N5-C6-C7-C8 179° | 0.0 |
| 2 | C1-O2-C3-N4 -67°; O2-C3-N4-N5 175°; C3-N4-N5-C6 -141°; N4-N5-C6-C7 -73°; N5-C6-C7-C8 60° | 6.9 |
| 3 | C1-O2-C3-N4 179°; O2-C3-N4-N5 -65°; C3-N4-N5-C6 -126°; N4-N5-C6-C7 -59°; N5-C6-C7-C8 175°; hydrogen bond N4-H···O17 2.03 Å | 6.9 |
| 4 | C1-O2-C3-N4 72°; O2-C3-N4-N5 85°; C3-N4-N5-C6 -140°; N4-N5-C6-C7 70°; N5-C6-C7-C8 -180° | 7.9 |
| 5 | C1-O2-C3-N4 -80°; O2-C3-N4-N5 -75°; C3-N4-N5-C6 43°; N4-N5-C6-C7 70°; N5-C6-C7-C8 -173° | 16.1 |

CCOC(=O)[C@H]1NC[C@H](NC)[C@H](OC)N1

| conformer | shape | relative energy (kJ/mol) |
| --- | --- | --- |
| 1 | C1-C2-O3-C4 175°; C2-O3-C4-O5 2°; O3-C4-C6-N7 67°; C8-C9-N10-C11 172°; C9-C12-O13-C14 171°; C4 on C6 equatorial; N10 on C9 equatorial; O13 on C12 axial | 0.0 |
| 2 | C1-C2-O3-C4 -177°; C2-O3-C4-O5 -1°; O3-C4-C6-N7 -62°; C8-C9-N10-C11 174°; C9-C12-O13-C14 172°; C4 on C6 equatorial; N10 on C9 equatorial; O13 on C12 axial | 3.0 |
| 3 | C1-C2-O3-C4 -82°; C2-O3-C4-O5 -2°; O3-C4-C6-N7 -106°; C8-C9-N10-C11 172°; C9-C12-O13-C14 171°; C4 on C6 equatorial; N10 on C9 equatorial; O13 on C12 axial | 3.7 |
| 4 | C1-C2-O3-C4 -176°; C2-O3-C4-O5 -1°; O3-C4-C6-N7 169°; C8-C9-N10-C11 69°; C9-C12-O13-C14 89°; C4 on C6 equatorial; N10 on C9 equatorial; O13 on C12 axial | 12.7 |
| 5 | C1-C2-O3-C4 -82°; C2-O3-C4-O5 -1°; O3-C4-C6-N7 37°; C8-C9-N10-C11 51°; C9-C12-O13-C14 60°; C4 on C6 axial; N10 on C9 axial; O13 on C12 equatorial | 21.1 |

CCOC(=O)[C@H]1NC[C@@H](NC)[C@H](OC)N1

| conformer | shape | relative energy (kJ/mol) |
| --- | --- | --- |
| 1 | C1-C2-O3-C4 -178°; C2-O3-C4-O5 -1°; O3-C4-C6-N7 -1°; C8-C9-N10-C11 -59°; C9-C12-O13-C14 175°; C4 on C6 equatorial; N10 on C9 axial; O13 on C12 axial | 0.0 |
| 2 | C1-C2-O3-C4 180°; C2-O3-C4-O5 0°; O3-C4-C6-N7 -157°; C8-C9-N10-C11 -73°; C9-C12-O13-C14 166°; C4 on C6 axial; N10 on C9 equatorial; O13 on C12 equatorial | 2.1 |
| 3 | C1-C2-O3-C4 83°; C2-O3-C4-O5 -1°; O3-C4-C6-N7 169°; C8-C9-N10-C11 -179°; C9-C12-O13-C14 88°; C4 on C6 equatorial; N10 on C9 axial; O13 on C12 axial | 13.7 |
| 4 | C1-C2-O3-C4 -179°; C2-O3-C4-O5 -2°; O3-C4-C6-N7 147°; C8-C9-N10-C11 -79°; C9-C12-O13-C14 166° | 13.7 |
| 5 | C1-C2-O3-C4 -178°; C2-O3-C4-O5 1°; O3-C4-C6-N7 -7°; C8-C9-N10-C11 179°; C9-C12-O13-C14 87°; C4 on C6 equatorial; N10 on C9 axial; O13 on C12 axial | 14.6 |

CCOC(=O)[C@H]1NC[C@@H](NC)[C@@H](OC)N1

| conformer | shape | relative energy (kJ/mol) |
| --- | --- | --- |
| 1 | C1-C2-O3-C4 82°; C2-O3-C4-O5 2°; O3-C4-C6-N7 115°; C8-C9-N10-C11 -77°; C9-C12-O13-C14 -70°; C4 on C6 equatorial; N10 on C9 axial; O13 on C12 equatorial | 0.0 |
| 2 | C1-C2-O3-C4 -83°; C2-O3-C4-O5 1°; O3-C4-C6-N7 64°; C8-C9-N10-C11 -60°; C9-C12-O13-C14 -172°; C4 on C6 equatorial; N10 on C9 axial; O13 on C12 equatorial | 2.6 |
| 3 | C1-C2-O3-C4 -82°; C2-O3-C4-O5 -2°; O3-C4-C6-N7 -66°; C8-C9-N10-C11 -78°; C9-C12-O13-C14 -70°; C4 on C6 equatorial; N10 on C9 axial; O13 on C12 equatorial; hydrogen bond N10-H···O13 2.28 Å | 3.2 |
| 4 | C1-C2-O3-C4 180°; C2-O3-C4-O5 0°; O3-C4-C6-N7 -19°; C8-C9-N10-C11 -48°; C9-C12-O13-C14 -58°; C4 on C6 equatorial; N10 on C9 axial; O13 on C12 equatorial | 12.0 |
| 5 | C1-C2-O3-C4 175°; C2-O3-C4-O5 5°; O3-C4-C6-N7 3°; C8-C9-N10-C11 -162°; C9-C12-O13-C14 -96°; C4 on C6 axial; N10 on C9 equatorial; O13 on C12 axial | 14.3 |